**Calculated isomers of C12H16O (isolated molecules, 298.15 K, ±1 kJ/mol)**

| isomer | ΔH relative to the lowest isomer listed (kJ/mol) |
| --- | --- |
| C=C/C=C(/C#CC)C(=O)C(C)(C)C | 11 |
| C=C/C=C(\C#CC)C(=O)C(C)(C)C | 0 |